Conformers (computed, isolated molecules, atoms numbered as in the SMILES, hydrogens last, machine-learned potential, ±0.1 kcal/mol)

COC/N=C/C=C\S:

conformer: shape, ΔE (kcal/mol)
1: C1-O2-C3-N4 180°; O2-C3-N4-C5 0°; N4-C5-C6-C7 1°; C6-C7-S8-H17 0°, 0.00
2: C1-O2-C3-N4 -67°; O2-C3-N4-C5 -124°; N4-C5-C6-C7 0°; C6-C7-S8-H17 0°, 0.15

COC/N=C\C=C/S:

1: C1-O2-C3-N4 66°; O2-C3-N4-C5 174°; N4-C5-C6-C7 178°; C6-C7-S8-H17 179°, 0.00
2: C1-O2-C3-N4 -66°; O2-C3-N4-C5 -173°; N4-C5-C6-C7 174°; C6-C7-S8-H17 -4°, 0.60
3: C1-O2-C3-N4 66°; O2-C3-N4-C5 177°; N4-C5-C6-C7 174°; C6-C7-S8-H17 -4°, 0.62
4: C1-O2-C3-N4 67°; O2-C3-N4-C5 63°; N4-C5-C6-C7 176°; C6-C7-S8-H17 180°, 0.92

COC/N=C\C=C\S:

1: C1-O2-C3-N4 65°; O2-C3-N4-C5 173°; N4-C5-C6-C7 179°; C6-C7-S8-H17 -1°, 0.00
2: C1-O2-C3-N4 -66°; O2-C3-N4-C5 -174°; N4-C5-C6-C7 -179°; C6-C7-S8-H17 -179°, 0.28
3: C1-O2-C3-N4 -67°; O2-C3-N4-C5 -59°; N4-C5-C6-C7 -178°; C6-C7-S8-H17 0°, 0.52
4: C1-O2-C3-N4 -68°; O2-C3-N4-C5 -59°; N4-C5-C6-C7 -177°; C6-C7-S8-H17 -180°, 1.00
5: C1-O2-C3-N4 -172°; O2-C3-N4-C5 -58°; N4-C5-C6-C7 -176°; C6-C7-S8-H17 0°, 2.08